Isomers (computed, gas phase, 298.15 K):

C4H5FN2O2 (±0.008 eV):

isomer                   enthalpy above the lowest of these (eV)
O=[N+]([O-])/N=C/C=C/CF  0.000
O=[N+]([O-])/N=C\C=C\CF  0.059
O=[N+]([O-])/N=C/C=C\CF  0.102
O=[N+]([O-])/N=C\C=C/CF  0.157

C12H10N2O4 (±0.03 eV):

isomer                                          enthalpy above the lowest of these (eV)
N#Cc1ccc(CC(=O)OC(=O)CC(N)=O)cc1                0.000
N#CC[C@@H]1COC(=O)[C@H]1c1ccc([N+](=O)[O-])cc1  3.427

C12H11N (±0.01 eV):

isomer                 enthalpy above the lowest of these (eV)
N#CC/C=C/C=C/c1ccccc1  0.000
N#CC/C=C\C=C\c1ccccc1  0.089
N#CC/C=C/C=C\c1ccccc1  0.103
N#CC/C=C\C=C/c1ccccc1  0.195

C13H13NO (±0.03 eV):

isomer                               enthalpy above the lowest of these (eV)
Nc1ccc([C@H]2C=C[C@H](C=O)C=C2)cc1   0.000
CC(=O)[C@H]1C=C[C@@H](c2ccncc2)C=C1  0.009

C6H14N2O (±0.018 eV):

isomer                enthalpy above the lowest of these (eV)
CC(C)(CN)CC(N)=O      0.000
CN(C)CCCC(N)=O        0.609
CC(=O)CC(CN)CN        0.903
C=C(C)[C@@](N)(O)CCN  1.113
CCOC1CNCNC1           1.627
NCC(CN)C[C@@H]1CO1    2.211

C8H10N2O (±0.02 eV):

isomer                          enthalpy above the lowest of these (eV)
C=CN1CC[C@@H](C#N)CC1=O         0.000
c1cc2c(nn1)OCCCC2               0.910
NCc1ccccc1/C=N/O                1.247
NCO/N=C/c1ccccc1                1.304
C#CCCC(=O)N(C)CC#N              1.604
CN(Cc1ccccc1)N=O                1.761
C=C[C@@H](N/C=C\C#N)[C@@H]1CO1  2.247
C#C[C@@H](N)C(=O)NCC#CC         2.803